Molecules in contact (computed, isolated molecules, best geometry found, against the relaxed molecules far apart, from a machine-learned potential, ±0.1 kcal/mol):

pair: binding energy (kcal/mol)
CB(C)CC#N with hydrogen cyanide, C#N: 6.4
fluoromethane, CF with hydroxylamine, NO: 3.6
COCCC=O with methanol, CO: 5.1
FCCCCCl with chloroform, ClC(Cl)Cl: 4.1

17
CB(C)CC#N and C#N, binding energy 6.4 kcal/mol
C -0.629 -0.142 1.513
B -1.279 0.487 0.246
C -2.721 1.086 0.257
C -0.469 0.548 -1.124
C 0.845 -0.077 -1.106
N 1.880 -0.587 -1.048
H -0.211 -1.128 1.296
H 0.236 0.466 1.800
H -1.293 -0.214 2.371
H -3.426 0.273 0.459
H -2.839 1.776 1.096
H -3.033 1.586 -0.658
H -0.359 1.597 -1.410
H -1.070 0.093 -1.915
C 4.766 -1.911 -0.599
N 5.802 -2.377 -0.394
H 3.801 -1.478 -0.785

10
CF and NO, binding energy 3.6 kcal/mol
C 1.674 -0.167 -1.163
F 1.530 0.824 -0.196
H 1.691 0.310 -2.138
H 2.608 -0.688 -0.978
H 0.831 -0.847 -1.084
N -2.008 0.343 1.433
O -1.001 -0.213 0.570
H -2.827 0.413 0.839
H -2.207 -0.405 2.088
H -0.291 0.430 0.628

20
COCCC=O and CO, binding energy 5.1 kcal/mol
C -0.745 -2.049 0.878
O -0.695 -0.637 0.798
C -1.228 -0.172 -0.430
C -1.211 1.345 -0.416
C -1.589 1.879 -1.768
O -2.587 2.520 -1.991
H -1.775 -2.404 0.798
H -0.148 -2.506 0.085
H -0.342 -2.333 1.846
H -0.623 -0.557 -1.261
H -2.250 -0.545 -0.550
H -1.897 1.732 0.334
H -0.192 1.670 -0.193
H -0.886 1.638 -2.586
C 3.046 0.099 0.826
O 1.890 0.181 0.016
H 3.887 0.432 0.224
H 2.975 0.743 1.706
H 3.243 -0.924 1.154
H 1.127 -0.113 0.529